Distorted molecules: calculated positions (nm) and forces (kJ/mol/nm, ±9); atoms in the order of the SMILES, hydrogens last

# C[S@@](=O)C1=CCC[C@@H]1[C@H]1CO1

Energy above the relaxed shape: 291.5 kJ/mol

C1: at (-0.0360, 0.2123, -0.1730); force (-499, -475, -313)
S2: at (0.1167, 0.2072, -0.0801); force (-2675, 1316, 3438)
O3: at (0.1062, 0.3405, 0.0029); force (793, -2748, -1758)
C4: at (0.0350, 0.0770, 0.0381); force (1586, 3907, 4873)
C5: at (0.0206, 0.1112, 0.1776); force (1823, -2047, -4027)
C6: at (-0.0211, -0.0104, 0.2509); force (-5706, 2781, -4151)
C7: at (-0.0258, -0.1246, 0.1619); force (351, -2923, -3384)
C8: at (-0.0203, -0.0539, 0.0219); force (-918, -2512, -4640)
C9: at (0.0668, -0.1351, -0.0867); force (-465, 171, 484)
C10: at (0.0077, -0.2346, -0.1787); force (-531, -162, -332)
O11: at (0.0475, -0.1014, -0.2292); force (-126, -1057, 1541)
H12: at (-0.0246, 0.2920, -0.2408); force (439, 472, -1560)
H13: at (-0.1158, 0.2536, -0.1139); force (-103, -301, 1028)
H14: at (-0.0663, 0.1148, -0.2155); force (483, 587, -52)
H15: at (0.0467, 0.1974, 0.2309); force (343, 1288, 104)
H16: at (0.0092, -0.0302, 0.3374); force (3382, -1096, 6826)
H17: at (-0.1283, 0.0159, 0.2746); force (316, -347, -31)
H18: at (-0.1167, -0.1976, 0.1625); force (1507, 1396, 403)
H19: at (0.0693, -0.1920, 0.1647); force (-1416, 1108, 195)
H20: at (-0.1213, -0.0314, -0.0376); force (1304, -1072, 1401)
H21: at (0.1727, -0.1459, -0.0530); force (-765, 75, -544)
H22: at (-0.1064, -0.2484, -0.1707); force (1846, 123, -297)
H23: at (0.0677, -0.3226, -0.2222); force (-968, 1515, 795)

# C#CC/C=C\OCCCl

Energy above the relaxed shape: 25.5 kJ/mol

C1: at (0.2683, 0.1067, -0.2730); force (-791, 213, 616)
C2: at (0.1714, 0.1343, -0.2045); force (1386, -427, -1111)
C3: at (0.0523, 0.1652, -0.1292); force (-588, 874, 643)
C4: at (-0.0536, 0.0611, -0.1405); force (-548, -816, 799)
C5: at (-0.1121, -0.0001, -0.0364); force (230, 588, 1110)
O6: at (-0.0834, 0.0376, 0.0981); force (-439, -173, -2229)
C7: at (-0.1170, -0.0620, 0.1898); force (3144, 408, 1594)
C8: at (-0.0063, -0.1705, 0.1926); force (-808, 915, 325)
Cl9: at (-0.0462, -0.2876, 0.3188); force (8, -230, 28)
H10: at (0.3543, 0.0822, -0.3311); force (-151, 55, 111)
H11: at (0.0760, 0.1786, -0.0232); force (82, -62, -132)
H12: at (0.0121, 0.2631, -0.1618); force (184, -389, -1)
H13: at (-0.0870, 0.0274, -0.2364); force (21, 22, -443)
H14: at (-0.1900, -0.0776, -0.0454); force (475, 460, -32)
H15: at (-0.2067, -0.1083, 0.1723); force (-2381, -859, -562)
H16: at (-0.1171, -0.0123, 0.2886); force (-207, -333, -435)
H17: at (0.0042, -0.2190, 0.0981); force (-140, -486, -538)
H18: at (0.0875, -0.1251, 0.2163); force (521, 240, 258)

# N#C[C@@H](CCCl)c1ccc(N)cc1

Energy above the relaxed shape: 268.4 kJ/mol

N1: at (-0.2711, 0.1557, 0.2510); force (-3318, 3261, 1789)
C2: at (-0.1913, 0.0880, 0.2118); force (3819, -4946, -2462)
C3: at (-0.1050, -0.0226, 0.1523); force (326, -1123, 1094)
C4: at (-0.1933, -0.1478, 0.0987); force (-716, 2750, -842)
C5: at (-0.1090, -0.2580, 0.0359); force (-800, -248, 3489)
Cl6: at (-0.0021, -0.3333, 0.1629); force (-31, -119, 376)
C7: at (-0.0132, 0.0304, 0.0437); force (-2589, 2292, -125)
C8: at (0.1170, -0.0025, 0.0509); force (3366, -945, -2866)
C9: at (0.2039, 0.0333, -0.0592); force (-3503, 2228, 740)
C10: at (0.1549, 0.1306, -0.1580); force (5750, -3077, 668)
N11: at (0.2524, 0.1665, -0.2624); force (-2345, 1734, 230)
C12: at (0.0292, 0.1712, -0.1592); force (-1169, -6115, 9085)
C13: at (-0.0623, 0.1256, -0.0542); force (2643, -1633, -113)
H14: at (-0.0418, -0.0743, 0.2401); force (-1167, 1470, -1775)
H15: at (-0.2503, -0.1705, 0.1911); force (39, -730, -974)
H16: at (-0.2647, -0.1065, 0.0135); force (1174, -814, 1748)
H17: at (-0.1670, -0.3404, 0.0057); force (-725, -604, -717)
H18: at (-0.0342, -0.2318, -0.0283); force (1099, 1180, -2178)
H19: at (0.1537, -0.0783, 0.1197); force (-85, 360, 201)
H20: at (0.3051, 0.0115, -0.0548); force (1614, -570, -110)
H21: at (0.3498, 0.1640, -0.2339); force (-477, 147, 171)
H22: at (0.2243, 0.2632, -0.2983); force (978, -1841, 532)
H23: at (0.0041, 0.2276, -0.2245); force (-3488, 6775, -7551)
H24: at (-0.1666, 0.1468, -0.0462); force (-394, 570, -411)

# C=C[C@@H](O)CC(=O)CC

Energy above the relaxed shape: 34.7 kJ/mol

C1: at (0.0881, 0.3617, 0.0478); force (2769, 1314, 947)
C2: at (-0.0067, 0.2776, 0.0313); force (-5448, 467, -3042)
C3: at (-0.0235, 0.1404, 0.0757); force (623, -1097, 789)
O4: at (-0.1500, 0.1247, 0.1379); force (32, 242, -105)
C5: at (-0.0074, 0.0411, -0.0390); force (23, 86, -20)
C6: at (-0.0140, -0.1032, 0.0055); force (-10, -6, 33)
O7: at (-0.0437, -0.1337, 0.1193); force (-6, -6, -4)
C8: at (0.0178, -0.2075, -0.0989); force (3, 4, -7)
C9: at (0.0042, -0.3499, -0.0484); force (-23, -2, 31)
H10: at (0.0912, 0.4618, 0.0073); force (-154, -107, -36)
H11: at (0.1722, 0.3295, 0.1077); force (300, 223, 70)
H12: at (-0.1001, 0.3145, -0.0333); force (1826, -773, 1274)
H13: at (0.0568, 0.1235, 0.1483); force (9, -358, 136)
H14: at (-0.1504, 0.0353, 0.1737); force (52, -10, -23)
H15: at (0.0874, 0.0576, -0.0907); force (-2, -6, -6)
H16: at (-0.0864, 0.0574, -0.1129); force (-15, 17, -5)
H17: at (-0.0477, -0.1890, -0.1844); force (-3, 6, -11)
H18: at (0.1190, -0.1875, -0.1350); force (7, 0, -3)
H19: at (-0.0970, -0.3689, -0.0134); force (15, 4, -3)
H20: at (0.0715, -0.3679, 0.0351); force (-6, 3, -2)
H21: at (0.0273, -0.4208, -0.1275); force (8, -3, -13)

# C[S@@](=O)/C(O)=C/C(=O)CCO

Energy above the relaxed shape: 26.8 kJ/mol

C1: at (0.2889, 0.1106, 0.2335); force (-1334, 613, 1567)
S2: at (0.1901, -0.0352, 0.2597); force (373, -1160, -643)
O3: at (0.0771, -0.0057, 0.3479); force (-387, 419, 256)
C4: at (0.1250, -0.0410, 0.0896); force (81, 219, 368)
O5: at (0.2153, -0.0568, -0.0047); force (436, -69, -394)
C6: at (-0.0068, -0.0323, 0.0678); force (-1587, 309, 836)
C7: at (-0.0613, -0.0372, -0.0675); force (-537, -21, 2358)
O8: at (0.0147, -0.0504, -0.1603); force (1111, -216, -2260)
C9: at (-0.2099, -0.0283, -0.0840); force (903, 2417, -1456)
C10: at (-0.2502, -0.0436, -0.2285); force (-810, -1363, -884)
O11: at (-0.1984, 0.0535, -0.3169); force (-130, 167, 357)
H12: at (0.3408, 0.1285, 0.3278); force (89, -58, -225)
H13: at (0.2174, 0.1911, 0.2171); force (197, 150, -198)
H14: at (0.3535, 0.0932, 0.1532); force (978, -143, -1153)
H15: at (0.1637, -0.0593, -0.0903); force (146, 1, 295)
H16: at (-0.0757, -0.0176, 0.1529); force (625, -139, -473)
H17: at (-0.2564, -0.0951, -0.0205); force (-971, -1479, 1190)
H18: at (-0.2411, 0.0730, -0.0522); force (202, -307, 87)
H19: at (-0.3606, -0.0406, -0.2379); force (597, 181, 99)
H20: at (-0.2217, -0.1454, -0.2644); force (-64, 522, 256)
H21: at (-0.1033, 0.0416, -0.3179); force (80, -42, 15)

# CC(=O)C/C=C/C=C/C=C\c1ccc(C#N)cc1

Energy above the relaxed shape: 693.1 kJ/mol

C1: at (-0.0124, 0.6508, -0.0880); force (-870, -4709, -8967)
C2: at (-0.0997, 0.5404, -0.0559); force (-3858, -3394, -1829)
O3: at (-0.2081, 0.5157, -0.1140); force (1719, 1502, 616)
C4: at (-0.0558, 0.4326, 0.0382); force (6111, 3227, -728)
C5: at (-0.1233, 0.3104, 0.0431); force (-2989, -4574, 751)
C6: at (-0.0666, 0.1738, 0.0423); force (-5325, 8269, 339)
C7: at (-0.1484, 0.0658, 0.0424); force (-1111, -1864, 465)
C8: at (-0.0834, -0.0533, 0.0353); force (-12219, -1904, 478)
C9: at (-0.1766, -0.1787, 0.0564); force (1066, 2503, -739)
C10: at (-0.1466, -0.3079, 0.0470); force (2570, 1414, 61)
C11: at (-0.0075, -0.3529, 0.0199); force (-1633, 800, -1071)
C12: at (0.0394, -0.4662, 0.0862); force (2502, -1244, 961)
C13: at (0.1751, -0.5197, 0.0618); force (-4445, -44, 1827)
C14: at (0.2412, -0.4493, -0.0337); force (5231, -2674, -87)
C15: at (0.3843, -0.4911, -0.0670); force (-2510, -215, 923)
N16: at (0.4839, -0.5479, -0.0793); force (746, 33, -246)
C17: at (0.1993, -0.3460, -0.1027); force (-3469, 5485, -3096)
C18: at (0.0609, -0.2852, -0.0822); force (8803, -15537, 10073)
H19: at (0.0718, 0.6190, -0.1632); force (-1154, 92, 1769)
H20: at (0.0199, 0.6941, -0.0156); force (4246, 4637, 8360)
H21: at (-0.0592, 0.7208, -0.1473); force (-1558, 1381, -1086)
H22: at (0.0599, 0.4225, 0.0047); force (-2063, -231, 711)
H23: at (-0.0377, 0.4942, 0.1276); force (-339, -699, 730)
H24: at (-0.2412, 0.3344, 0.0504); force (2505, -1342, -102)
H25: at (0.0275, 0.1730, 0.0165); force (4870, -506, -820)
H26: at (-0.2596, 0.0860, 0.0574); force (1576, -836, -405)
H27: at (0.0070, -0.0676, 0.0440); force (8829, -855, 369)
H28: at (-0.2784, -0.1508, 0.0793); force (-143, 31, 20)
H29: at (-0.2170, -0.3764, 0.0745); force (-1671, -1801, 505)
H30: at (-0.0199, -0.5043, 0.1733); force (483, 114, -1134)
H31: at (0.2054, -0.6139, 0.1137); force (98, 1212, -629)
H32: at (0.2676, -0.3014, -0.1844); force (-1225, -696, 1478)
H33: at (0.0399, -0.2211, -0.1332); force (-4769, 12423, -9498)